**Proton affinities, calculated (gas phase, 298.15 K, ±2 kJ/mol)**

CSCOC(=O)C(N)c1ccccc1

ion formed	atom	proton affinity (kJ/mol)
CSCOC(=O)C([NH3+])c1ccccc1	N	935
CSCOC(=[OH+])C(N)c1ccccc1	O	897
C[SH+]COC(=O)C(N)c1ccccc1	S	837

N#CC(N)C(=O)OCBr

ion formed	atom	proton affinity (kJ/mol)
N#CC([NH3+])C(=O)OCBr	N	835
N#CC(N)C(=[OH+])OCBr	O	797
[NH+]#CC(N)C(=O)OCBr	N	783

N#CC(N)C(=O)OCC(N)=O

ion formed	atom	proton affinity (kJ/mol)
N#CC([NH3+])C(=O)OCC(N)=O	N	884
N#CC(N)C(=O)OCC(N)=[OH+]	O	856
N#CC(N)C(=[OH+])OCC(N)=O	O	832
[NH+]#CC(N)C(=O)OCC(N)=O	N	810

N#CC(N)C(=O)OCC1CC1

ion formed	atom	proton affinity (kJ/mol)
N#CC([NH3+])C(=O)OCC1CC1	N	861
N#CC(N)C(=[OH+])OCC1CC1	O	837
[NH+]#CC(N)C(=O)OCC1CC1	N	799

N#CC(N)C(=O)OCC=O

ion formed	atom	proton affinity (kJ/mol)
N#CC([NH3+])C(=O)OCC=O	N	856
N#CC(N)C(=[OH+])OCC=O	O	817
[NH+]#CC(N)C(=O)OCC=O	N	805

N#CC(N)C(=O)OCCO

ion formed	atom	proton affinity (kJ/mol)
N#CC([NH3+])C(=O)OCCO	N	858
N#CC(N)C(=[OH+])OCCO	O	838
[NH+]#CC(N)C(=O)OCCO	N	796